**Proton affinities of NC(=S)CO, computed (gas phase, 298.15 K, ±1.7 kJ/mol)**

ion formed: atom | proton affinity (kJ/mol)
- NC(=[SH+])CO: S | 884